## Enthalpies of homolysis, calculated (isolated molecules, 298.15 K, machine-learned potential, ±2 kJ/mol)

### CN(C)c1cccc(Br)c1

bond	radicals formed	enthalpy of homolysis (kJ/mol)
C-N	methyl radical, [CH3] + C[N]c1cccc(Br)c1	295
C-N	C[N]C + Brc1c[c]ccc1	398
C-Br	CN(C)c1c[c]ccc1 + bromine atom, [Br]	344
C-H	[CH2]N(C)c1cccc(Br)c1 + hydrogen atom, [H]	378
C-H	CN(C)c1[c]ccc(Br)c1 + hydrogen atom, [H]	468
C-H	CN(C)c1c[c]cc(Br)c1 + hydrogen atom, [H]	470
C-H	CN(C)c1cc[c]c(Br)c1 + hydrogen atom, [H]	482
C-H	CN(C)c1[c]c(Br)ccc1 + hydrogen atom, [H]	471

### CCCN(C=O)Cc1ccc(C(F)(F)F)cc1

bond	radicals formed	enthalpy of homolysis (kJ/mol)
C-C	methyl radical, [CH3] + [CH2]CN(C=O)Cc1ccc(C(F)(F)F)cc1	379
C-C	ethyl radical, [CH2]C + [CH2]N(C=O)Cc1ccc(C(F)(F)F)cc1	349
C-N	[CH2]CC + O=C[N]Cc1ccc(C(F)(F)F)cc1	400
C-N	CCC[N]Cc1ccc(C(F)(F)F)cc1 + formyl radical, [CH]=O	395
C-N	CCC[N]C=O + [CH2]c1ccc(C(F)(F)F)cc1	342
C-C	[CH2]N(C=O)CCC + FC(F)(F)c1cc[c]cc1	405
C-C	CCCN(C=O)Cc1cc[c]cc1 + F[C](F)F	464
C-F	CCCN(C=O)Cc1ccc([C](F)F)cc1 + fluorine atom, [F]	499
C-H	[CH2]CCN(C=O)Cc1ccc(C(F)(F)F)cc1 + hydrogen atom, [H]	426
C-H	C[CH]CN(C=O)Cc1ccc(C(F)(F)F)cc1 + hydrogen atom, [H]	414
C-H	CC[CH]N(C=O)Cc1ccc(C(F)(F)F)cc1 + hydrogen atom, [H]	395
C-H	CCCN([C]=O)Cc1ccc(C(F)(F)F)cc1 + hydrogen atom, [H]	397
C-H	CCCN([CH]c1ccc(C(F)(F)F)cc1)C=O + hydrogen atom, [H]	359
C-H	CCCN(C=O)Cc1[c]cc(C(F)(F)F)cc1 + hydrogen atom, [H]	474
C-H	CCCN(C=O)Cc1c[c]c(C(F)(F)F)cc1 + hydrogen atom, [H]	477